Computed electron affinities of radicals (isolated molecules, 298.15 K, ±0.02 eV):

{"radical": "[CH2]C(=O)c1cnc(S)nc1", "anion": "[CH2-]C(=O)c1cnc(S)nc1", "electron_affinity_ev": 2.545}
{"radical": "CC(=O)c1cnc([S])nc1", "anion": "CC(=O)c1cnc([S-])nc1", "electron_affinity_ev": 3.195}